**Deprotonation enthalpies (computed, isolated molecules, 298.15 K, from a machine-learned potential, ±3 kJ/mol)**

NCCc1nnoc1C(N)=O

{"ion_formed": "[NH-]C(=O)c1onnc1CCN", "atom": "N", "deprotonation_enthalpy_kj_per_mol": 1428}

NCN(C(=O)c1nc[nH]n1)c1ccc(NO)c(NO)c1

{"ion_formed": "NCN(C(=O)c1nc[n-]n1)c1ccc(NO)c(NO)c1", "atom": "N", "deprotonation_enthalpy_kj_per_mol": 1399}
{"ion_formed": "NCN(C(=O)c1nc[nH]n1)c1ccc(NO)c(N[O-])c1", "atom": "O", "deprotonation_enthalpy_kj_per_mol": 1429}
{"ion_formed": "NCN(C(=O)c1nc[nH]n1)c1ccc([N-]O)c(NO)c1", "atom": "N", "deprotonation_enthalpy_kj_per_mol": 1441}
{"ion_formed": "NCN(C(=O)c1nc[nH]n1)c1ccc(NO)c([N-]O)c1", "atom": "N", "deprotonation_enthalpy_kj_per_mol": 1441}
{"ion_formed": "NCN(C(=O)c1nc[nH]n1)c1ccc(N[O-])c(NO)c1", "atom": "O", "deprotonation_enthalpy_kj_per_mol": 1474}

NCN(O)c1nccc(Br)n1

{"ion_formed": "NCN([O-])c1nccc(Br)n1", "atom": "O", "deprotonation_enthalpy_kj_per_mol": 1454}

NCN(c1ccccc1)c1cnc(N)cc1NO

{"ion_formed": "NCN(c1ccccc1)c1cnc(N)cc1[N-]O", "atom": "N", "deprotonation_enthalpy_kj_per_mol": 1422}
{"ion_formed": "NCN(c1ccccc1)c1cnc(N)cc1N[O-]", "atom": "O", "deprotonation_enthalpy_kj_per_mol": 1454}
{"ion_formed": "[NH-]c1cc(NO)c(N(CN)c2ccccc2)cn1", "atom": "N", "deprotonation_enthalpy_kj_per_mol": 1492}

NCN(c1cnnc([N+](=O)[O-])c1)S(=O)(=O)c1cc(Cl)cc(S)c1N

{"ion_formed": "NCN(c1cnnc([N+](=O)[O-])c1)S(=O)(=O)c1cc(Cl)cc([S-])c1N", "atom": "S", "deprotonation_enthalpy_kj_per_mol": 1310}
{"ion_formed": "[NH-]c1c(S)cc(Cl)cc1S(=O)(=O)N(CN)c1cnnc([N+](=O)[O-])c1", "atom": "N", "deprotonation_enthalpy_kj_per_mol": 1378}